## Bonds broken and formed, computed (gas phase, 298.15 K, bond dissociation enthalpies in kcal/mol, ±0.6 kcal/mol)

O=C(O)c1ccc(C(F)(F)F)o1 + hydrogen chloride (Cl) -> FC(F)(F)c1ccc(Cl)o1 + formic acid (O=CO)
Broken: C-C in O=C(O)c1ccc(C(F)(F)F)o1 112.1, Cl-H in hydrogen chloride (Cl) 103.0
Formed: C-Cl in FC(F)(F)c1ccc(Cl)o1 101.1, C-H in formic acid (O=CO) 98.4
ΔH = 215.1 - 199.5 = 15.6 kcal/mol